# Calculated hydrolysis of the C(=O)-N bond with O by substituent (gas phase, 298.15 K, from a machine-learned potential, ±3 kJ/mol)

substituent: molecule | product | reaction enthalpy (kJ/mol)
- bromo: CC(C)(C)C(N)C(=O)NCBr | CC(C)(C)C(N)C(=O)O + NCBr | 18
- nitro: CC(C)(C)C(N)C(=O)NC[N+](=O)[O-] | CC(C)(C)C(N)C(=O)O + NC[N+](=O)[O-] | 27
- trifluoromethyl: CC(C)(C)C(N)C(=O)NCC(F)(F)F | CC(C)(C)C(N)C(=O)O + NCC(F)(F)F | 24
- formyl: CC(C)(C)C(N)C(=O)NCC=O | CC(C)(C)C(N)C(=O)O + NCC=O | 31
- phenyl: CC(C)(C)C(N)C(=O)NCc1ccccc1 | CC(C)(C)C(N)C(=O)O + NCc1ccccc1 | 38
- ethyl: CCCNC(=O)C(N)C(C)(C)C | CC(C)(C)C(N)C(=O)O + CCCN | 36
- methyl: CCNC(=O)C(N)C(C)(C)C | CC(C)(C)C(N)C(=O)O + CCN | 35
- hydroxymethyl: CC(C)(C)C(N)C(=O)NCCO | CC(C)(C)C(N)C(=O)O + NCCO | 34
- mercapto: CC(C)(C)C(N)C(=O)NCS | CC(C)(C)C(N)C(=O)O + NCS | 31
- dimethylamino: CN(C)CNC(=O)C(N)C(C)(C)C | CC(C)(C)C(N)C(=O)O + CN(C)CN | 33
- acetoxy: CC(=O)OCNC(=O)C(N)C(C)(C)C | CC(=O)OCN + CC(C)(C)C(N)C(=O)O | 25
- vinyl: C=CCNC(=O)C(N)C(C)(C)C | C=CCN + CC(C)(C)C(N)C(=O)O | 32